# Computed bond dissociation enthalpies (gas phase, 298.15 K, ±0.02 eV)

## O=C(O)C(CO)CB(O)O

bond: radicals formed; bond dissociation enthalpy (eV)
B-O: O=C(O)C(CO)C[B]O + hydroxyl radical ([OH]); 6.539
O-H: [O]B(O)CC(CO)C(=O)O + hydrogen atom ([H]); 4.966
O-H: [O]C(=O)C(CO)CB(O)O + hydrogen atom ([H]); 4.698
C-O: O=[C]C(CO)CB(O)O + hydroxyl radical ([OH]); 4.684
O-H: [O]CC(CB(O)O)C(=O)O + hydrogen atom ([H]); 4.577
C-B: [CH2]C(CO)C(=O)O + O[B]O; 4.457
C-H: O=C(O)C([CH]B(O)O)CO + hydrogen atom ([H]); 4.114
C-H: O=C(O)C([CH]O)CB(O)O + hydrogen atom ([H]); 4.078
C-O: [CH2]C(CB(O)O)C(=O)O + hydroxyl radical ([OH]); 4.030
C-H: O=C(O)[C](CO)CB(O)O + hydrogen atom ([H]); 3.847
C-C: O=[C]O + OC[CH]CB(O)O; 3.799
C-C: O=C(O)[CH]CO + [CH2]B(O)O; 3.431
C-C: O=C(O)[CH]CB(O)O + [CH2]O; 3.240

## O=C1CCCN1[N+](=O)[O-]

C-H: O=C1C[CH]CN1[N+](=O)[O-] + hydrogen atom ([H]); 4.293
C-H: O=C1CC[CH]N1[N+](=O)[O-] + hydrogen atom ([H]); 4.148
C-H: O=C1[CH]CCN1[N+](=O)[O-] + hydrogen atom ([H]); 4.100
N-N: O=C1CCC[N]1 + O=[N+][O-]; 2.023

## COCc1cccc(CCl)c1

C-H: COCc1cc[c]c(CCl)c1 + hydrogen atom ([H]); 4.916
C-H: COCc1[c]c(CCl)ccc1 + hydrogen atom ([H]); 4.908
C-H: COCc1[c]ccc(CCl)c1 + hydrogen atom ([H]); 4.897
C-H: COCc1c[c]cc(CCl)c1 + hydrogen atom ([H]); 4.892
C-C: COCc1c[c]ccc1 + [CH2]Cl; 4.369
C-C: [CH2]OC + ClCc1c[c]ccc1; 4.306
C-H: [CH2]OCc1cccc(CCl)c1 + hydrogen atom ([H]); 4.194
C-H: COCc1cccc([CH]Cl)c1 + hydrogen atom ([H]); 3.743
C-O: methyl radical ([CH3]) + [O]Cc1cccc(CCl)c1; 3.641
C-H: CO[CH]c1cccc(CCl)c1 + hydrogen atom ([H]); 3.608
C-O: methoxy radical (C[O]) + [CH2]c1cccc(CCl)c1; 3.165
C-Cl: [CH2]c1cccc(COC)c1 + chlorine atom ([Cl]); 3.104

## Nc1cccc(C=CCBr)c1

C-C: Nc1c[c]ccc1 + [CH]=CCBr; 5.096
C-H: Nc1[c]ccc(C=CCBr)c1 + hydrogen atom ([H]); 4.922
C-H: Nc1cc[c]c(C=CCBr)c1 + hydrogen atom ([H]); 4.913
C-H: Nc1[c]c(C=CCBr)ccc1 + hydrogen atom ([H]); 4.894
C-H: Nc1c[c]cc(C=CCBr)c1 + hydrogen atom ([H]); 4.884
C-H: Nc1cccc(C=[C]CBr)c1 + hydrogen atom ([H]); 4.653
C-H: Nc1cccc([C]=CCBr)c1 + hydrogen atom ([H]); 4.535
C-N: amino radical ([NH2]) + BrCC=Cc1c[c]ccc1; 4.524
C-C: [CH]=Cc1cccc(N)c1 + [CH2]Br; 4.393
N-H: [NH]c1cccc(C=CCBr)c1 + hydrogen atom ([H]); 3.961
C-H: Nc1cccc(C=C[CH]Br)c1 + hydrogen atom ([H]); 3.541
C-Br: [CH2]C=Cc1cccc(N)c1 + bromine atom ([Br]); 2.265